## Proton affinity by substituent (calculated, gas phase, 298.15 K, ±0.03 eV)

| substituent | molecule | product | proton affinity (eV) |
| --- | --- | --- | --- |
| benzyl | CC(=O)Oc1nccc(Cc2ccccc2)n1 | CC(=O)Oc1nc(Cc2ccccc2)cc[nH+]1 | 9.718 |
| tert-butyl | CC(=O)Oc1nccc(C(C)(C)C)n1 | CC(=O)Oc1nc(C(C)(C)C)cc[nH+]1 | 9.706 |
| methylthio | CSc1ccnc(OC(C)=O)n1 | CSc1cc[nH+]c(OC(C)=O)n1 | 9.781 |
| chloro | CC(=O)Oc1nccc(Cl)n1 | CC(=O)Oc1nc(Cl)cc[nH+]1 | 9.350 |
| trifluoromethyl | CC(=O)Oc1nccc(C(F)(F)F)n1 | CC(=O)Oc1nc(C(F)(F)F)cc[nH+]1 | 9.122 |